Calculated forces (±0.009 eV/Å), one bond to hydrogen stretched or pressed. Atoms in the order of the SMILES, hydrogens last

molecule,bond,relaxed length (Å),length (Å),"force on H, away from its neighbour (eV/Å)",energy above the relaxed shape (eV)
C=COCC(=C)C(=O)OC,C4–H15,1.10,1.43,-4.27,0.96
CC(=O)O\C=C/C=C/C=C\[S@](C)=O,C12–H25,1.09,1.41,-4.57,1.01
CC(=O)Nc1ccnc(-c2ccncc2)n1,C1–H19,1.09,1.41,-4.52,1.00